Geometry (computed, isolated molecules, Å, at the energy minimum)

25
C9H10N2O3S
N -2.908 -1.641 -1.189
C 0.037 -1.138 -1.943
H -1.897 -2.693 -2.638
C 1.105 1.534 -0.363
C 0.740 0.463 2.185
S -0.610 -0.403 -3.253
C 0.867 2.385 0.707
H -2.870 -0.778 -1.711
H 0.820 3.455 0.582
C -1.885 -2.531 -1.564
C 0.687 1.830 1.964
O 0.247 2.208 4.194
H -1.969 -3.467 -1.024
C 0.982 -0.372 1.104
O -0.522 -2.092 -1.216
H 0.596 0.077 3.182
O 0.416 3.925 2.885
H 1.024 -1.442 1.252
H 1.889 -1.669 -1.042
N 0.431 2.723 3.101
H 1.962 -0.260 -2.124
H -2.925 -1.454 -0.199
C 1.378 -0.760 -1.358
H 1.238 1.943 -1.356
C 1.167 0.154 -0.175

Structure: NCOC(=S)Cc1ccc([N+](=O)[O-])cc1

26
C10H12O4
O 1.889 -1.498 3.131
C 3.849 -1.510 2.064
C 1.664 -1.898 1.846
H -1.075 3.052 -1.012
O -0.445 -0.978 1.087
C -3.894 2.455 -2.425
C -0.705 1.077 -1.707
O -0.852 0.550 -0.376
H 2.931 -2.183 0.113
H 0.353 1.236 -1.907
C -2.952 2.173 -1.527
C -0.209 -0.594 -0.168
H 4.903 -1.409 1.873
H -1.326 2.824 -2.740
H -0.292 -2.544 2.337
H -3.641 2.866 -3.394
H 0.218 -2.894 0.664
O 0.463 -1.183 -0.975
C 2.829 -1.922 1.151
H 3.563 -0.945 4.206
C 0.259 -2.176 1.478
H -3.235 1.762 -0.565
C 3.221 -1.268 3.241
C -1.487 2.372 -1.760
H -4.940 2.286 -2.216
H -1.088 0.347 -2.419

Structure: C=CCCOC(=O)OCc1ccco1

31
C13H13N3O2
C -3.786 0.397 -1.954
N -1.597 -0.542 -1.693
H -1.567 2.614 1.952
C 0.445 1.841 2.192
H -3.851 -0.314 -2.794
H 2.956 0.770 3.095
H 1.667 3.343 3.308
H 1.174 1.916 4.266
C 0.547 -2.941 -0.714
C -0.000 0.200 -0.018
H 2.204 -2.134 -2.589
H -3.012 1.854 0.182
H -0.229 -2.141 -2.532
C -0.779 1.957 1.614
H 1.109 -2.637 0.167
C 1.303 0.179 0.594
H 2.266 -0.842 -0.730
C -0.997 1.116 0.487
C -2.495 0.362 -1.233
N 2.460 1.466 2.554
O 2.360 -0.562 0.222
H 1.603 -0.651 -2.903
C -0.415 -0.640 -1.119
H -0.435 -3.292 -0.404
C 1.416 2.286 3.272
N 1.708 -1.352 -2.180
C 0.386 -1.794 -1.703
C -2.246 1.172 -0.162
O -4.704 1.132 -1.666
C 1.441 1.009 1.677
H 1.069 -3.773 -1.188

Structure: C[C@H](N)c1nc(C=O)cc2cc3c(c(O)c12)NC3

14
C6H4FN3
F 2.524 0.981 -0.677
C -0.928 0.131 0.177
H 2.485 -1.581 -0.304
N -1.980 0.969 0.286
C 0.207 0.898 -0.174
C -0.854 -1.268 0.359
H 0.487 -2.912 0.310
H -1.726 -1.844 0.626
N -0.148 2.192 -0.279
C 1.452 0.258 -0.347
N -1.435 2.137 0.006
C 0.375 -1.845 0.181
H -1.992 2.975 0.008
C 1.532 -1.090 -0.172

Structure: Fc1cccc2n[nH]nc12